Calculated enthalpies of isomers (gas phase, 298.15 K)

**C7H15NOSi (±0.009 eV)**

| isomer | ΔH relative to the lowest isomer listed (eV) |
| --- | --- |
| C[Si](C)(C)/C=C\[C@H](N)C=O | 0.078 |
| C[Si](C)(C)/C=C/[C@H](N)C=O | 0.000 |

**C15H26N2O5 (±0.014 eV)**

| isomer | ΔH relative to the lowest isomer listed (eV) |
| --- | --- |
| COC(=O)[C@]12C[C@H](O[C@H]3CC[C@H](OC)CN3)CC[C@@H]1OCN2 | 0.421 |
| COC(=O)[C@]12C[C@H](O[C@@H]3CC[C@@H](OC)CN3)CC[C@H]1OCN2 | 0.000 |
| COC(=O)[C@]12C[C@H](O[C@@H]3CC[C@H](OC)CN3)CC[C@H]1OCN2 | 0.155 |
| COC(=O)[C@]12C[C@H](O[C@@H]3CC[C@H](OC)CN3)CC[C@@H]1OCN2 | 0.478 |

**C10H14O (±0.02 eV)**

| isomer | ΔH relative to the lowest isomer listed (eV) |
| --- | --- |
| CC(C)(O)Cc1ccccc1 | 0.000 |
| C#C[C@H]1CCCC[C@@H]1C(C)=O | 1.707 |
| C#CC/C=C(\CCO)C1CC1 | 3.627 |

**C12H18FN3O2 (±0.012 eV)**

| isomer | ΔH relative to the lowest isomer listed (eV) |
| --- | --- |
| COC(=O)[C@H]1c2c(ncn2C)N(C)[C@]1(F)C(C)C | 0.000 |
| COC(=O)[C@H]1c2c(ncn2C)N(C)[C@@]1(F)C(C)C | 0.041 |